Reaction enthalpies from bond strengths, computed (gas phase, 298.15 K, bond dissociation enthalpies in kJ/mol, ±2 kJ/mol):

CC(=O)NCOC(=O)CC(F)(F)F + hydrogen fluoride, F -> O=C(F)CC(F)(F)F + CC(=O)NCO; broken C-O in CC(=O)NCOC(=O)CC(F)(F)F 423.0, F-H in hydrogen fluoride, F 570.3; formed C-F in O=C(F)CC(F)(F)F 499.0, O-H in CC(=O)NCO 450.6; ΔH 993.3 - 949.6 = 43.7 kJ/mol